**Bond lengths and angles, computed (gas phase, atoms numbered as in the SMILES, hydrogens last)**

N#Cc1cc(C(=O)CC2CC2)c2cccc(F)c2c1[N+](=O)[O-]:

bond: length (Å)
- N1#C2: 1.158
- C2-C3: 1.432
- C3:C4: 1.413
- C4:C5: 1.371
- C5-C6: 1.505
- C6=O7: 1.213
- C6-C8: 1.513
- C8-C9: 1.511
- C9-C10: 1.500
- C10-C11: 1.504
- C5:C12: 1.433
- C12:C13: 1.416
- C13:C14: 1.371
- C14:C15: 1.407
- C15:C16: 1.362
- C16-F17: 1.336
- C16:C18: 1.416
- C18:C19: 1.413
- C19-N20: 1.469
- N20=O21: 1.218
- N20-O22: 1.218
- C19:C3: 1.372
- C11-C9: 1.504
- C18:C12: 1.428

angle: value (degrees)
- N1-C2-C3: 178.4
- C2-C3-C4: 119.5
- C2-C3-C19: 121.4
- C4-C3-C19: 119.2
- C3-C4-C5: 121.3
- C4-C5-C6: 118.0
- C4-C5-C12: 120.2
- C6-C5-C12: 121.8
- C5-C6-O7: 121.0
- C5-C6-C8: 117.8
- O7-C6-C8: 121.3
- C6-C8-C9: 111.0
- C8-C9-C10: 119.1
- C8-C9-C11: 118.3

N#Cc1cc(C(=O)N(B(O)O)c2cncs2)c(Cl)c(C(N)(F)F)c1:

bond: length (Å)
- N1#C2: 1.158
- C2-C3: 1.434
- C3:C4: 1.391
- C4:C5: 1.387
- C5-C6: 1.503
- C6=O7: 1.219
- C6-N8: 1.379
- N8-B9: 1.479
- B9-O10: 1.345
- B9-O11: 1.355
- N8-C12: 1.417
- C12:C13: 1.362
- C13:N14: 1.370
- N14:C15: 1.301
- C15:S16: 1.719
- C5:C17: 1.394
- C17-Cl18: 1.720
- C17:C19: 1.399
- C19-C20: 1.516
- C20-N21: 1.403
- C20-F22: 1.377
- C20-F23: 1.353
- C19:C24: 1.389
- C24:C3: 1.394
- S16:C12: 1.724

angle: value (degrees)
- N1-C2-C3: 179.7
- C2-C3-C4: 119.9
- C2-C3-C24: 119.9
- C4-C3-C24: 120.2
- C3-C4-C5: 119.6
- C4-C5-C6: 119.2
- C4-C5-C17: 120.2
- C6-C5-C17: 120.6
- C5-C6-O7: 119.7
- C5-C6-N8: 117.0
- O7-C6-N8: 123.2
- C6-N8-B9: 121.4
- C6-N8-C12: 119.0
- B9-N8-C12: 119.6

N#Cc1cc(C(=O)O)cc(C(=O)CO)n1:

bond: length (Å)
- N1#C2: 1.157
- C2-C3: 1.443
- C3:C4: 1.391
- C4:C5: 1.390
- C5-C6: 1.492
- C6=O7: 1.202
- C6-O8: 1.341
- C5:C9: 1.387
- C9:C10: 1.394
- C10-C11: 1.498
- C11=O12: 1.213
- C11-C13: 1.507
- C13-O14: 1.397
- C10:N15: 1.332
- N15:C3: 1.337

angle: value (degrees)
- N1-C2-C3: 178.2
- C2-C3-C4: 119.6
- C2-C3-N15: 116.6
- C4-C3-N15: 123.8
- C3-C4-C5: 118.0
- C4-C5-C6: 118.1
- C4-C5-C9: 119.2
- C6-C5-C9: 122.7
- C5-C6-O7: 123.7
- C5-C6-O8: 112.3
- O7-C6-O8: 124.0
- C5-C9-C10: 118.0
- C9-C10-C11: 119.7
- C9-C10-N15: 123.9

N#Cc1cc(/C(F)=N\O)c2ccccc2c1Cc1[nH]ncc1F:

bond: length (Å)
- N1#C2: 1.159
- C2-C3: 1.433
- C3:C4: 1.413
- C4:C5: 1.368
- C5-C6: 1.472
- C6-F7: 1.337
- C6=N8: 1.267
- N8-O9: 1.397
- C5:C10: 1.426
- C10:C11: 1.416
- C11:C12: 1.371
- C12:C13: 1.408
- C13:C14: 1.371
- C14:C15: 1.419
- C15:C16: 1.425
- C16-C17: 1.513
- C17-C18: 1.493
- C18:N19: 1.358
- N19:N20: 1.341
- N20:C21: 1.330
- C21:C22: 1.399
- C22-F23: 1.338
- C16:C3: 1.383
- C22:C18: 1.375
- C15:C10: 1.424

angle: value (degrees)
- N1-C2-C3: 176.3
- C2-C3-C4: 118.8
- C2-C3-C16: 119.1
- C4-C3-C16: 122.1
- C3-C4-C5: 119.8
- C4-C5-C6: 118.7
- C4-C5-C10: 120.5
- C6-C5-C10: 120.8
- C5-C6-F7: 115.1
- C5-C6-N8: 130.2
- F7-C6-N8: 114.7
- C6-N8-O9: 111.5
- C5-C10-C11: 121.6
- C5-C10-C15: 119.2

N#Cc1cc(C(N)=O)cc2ccccc12:

bond: length (Å)
- N1#C2: 1.158
- C2-C3: 1.434
- C3:C4: 1.377
- C4:C5: 1.411
- C5-C6: 1.497
- C6-N7: 1.365
- C6=O8: 1.215
- C5:C9: 1.374
- C9:C10: 1.412
- C10:C11: 1.417
- C11:C12: 1.370
- C12:C13: 1.413
- C13:C14: 1.371
- C14:C15: 1.415
- C15:C3: 1.425
- C15:C10: 1.418

angle: value (degrees)
- N1-C2-C3: 179.3
- C2-C3-C4: 119.4
- C2-C3-C15: 119.4
- C4-C3-C15: 121.2
- C3-C4-C5: 120.2
- C4-C5-C6: 122.8
- C4-C5-C9: 119.7
- C6-C5-C9: 117.6
- C5-C6-N7: 116.1
- C5-C6-O8: 121.6
- N7-C6-O8: 122.3
- C5-C9-C10: 121.3
- C9-C10-C11: 121.4
- C9-C10-C15: 119.6

N#Cc1cc(C(N)=O)cc2cncc(CNN)c12:

bond: length (Å)
- N1#C2: 1.159
- C2-C3: 1.436
- C3:C4: 1.382
- C4:C5: 1.407
- C5-C6: 1.498
- C6-N7: 1.363
- C6=O8: 1.215
- C5:C9: 1.373
- C9:C10: 1.409
- C10:C11: 1.420
- C11:N12: 1.307
- N12:C13: 1.359
- C13:C14: 1.374
- C14-C15: 1.500
- C15-N16: 1.459
- N16-N17: 1.421
- C14:C18: 1.427
- C18:C3: 1.429
- C18:C10: 1.417

angle: value (degrees)
- N1-C2-C3: 173.6
- C2-C3-C4: 115.3
- C2-C3-C18: 124.1
- C4-C3-C18: 120.6
- C3-C4-C5: 121.6
- C4-C5-C6: 123.3
- C4-C5-C9: 118.9
- C6-C5-C9: 117.8
- C5-C6-N7: 116.3
- C5-C6-O8: 121.2
- N7-C6-O8: 122.4
- C5-C9-C10: 120.7
- C9-C10-C11: 119.9
- C9-C10-C18: 121.3